Distorted molecules, calculated forces (kcal/mol/Å, ±0.2) and positions (Å). Atoms in the order of the SMILES, hydrogens last

# Nc1ccc(CC[C@@H](N)Br)cc1

Energy above the relaxed shape: 136.4 kcal/mol

atom Fx Fy Fz x y z
N1 -30.9 -198.9 -140.8 4.076 0.519 0.213
C2 -5.8 -104.3 -105.3 2.749 0.689 -0.149
C3 -11.2 78.7 70.8 2.118 -0.218 -1.253
C4 -15.6 14.8 39.4 0.783 -0.105 -1.476
C5 -125.8 -118.1 -161.7 -0.013 0.795 -0.576
C6 123.3 152.4 391.4 -1.630 0.732 -0.886
C7 -39.7 11.7 -52.7 -2.273 0.076 0.348
C8 17.0 25.7 -46.1 -1.905 -1.334 0.622
N9 -81.0 -122.5 51.0 -2.544 -1.796 1.697
Br10 3.6 8.2 4.5 -2.290 -2.502 -1.078
C11 136.2 152.2 128.9 0.388 1.414 0.427
C12 -99.7 72.9 150.3 1.958 1.475 0.475
H13 -21.8 24.6 67.7 4.589 0.180 -0.713
H14 84.1 170.7 62.6 4.406 1.292 0.483
H15 34.6 -41.9 -33.4 2.748 -0.866 -1.719
H16 17.7 10.8 2.1 0.171 -0.763 -2.115
H17 -17.4 22.0 -10.8 -1.858 1.764 -0.818
H18 -52.5 -159.1 -345.5 -1.701 0.396 -1.662
H19 12.8 -7.1 13.7 -3.370 0.131 0.117
H20 5.7 3.2 -0.9 -2.113 0.650 1.255
H21 14.3 -1.5 -8.7 -0.854 -1.486 0.759
H22 -22.4 67.5 14.2 -2.270 -2.878 1.725
H23 71.2 6.3 0.0 -3.652 -1.806 1.626
H24 29.8 -64.1 -39.9 -0.183 2.282 1.085
H25 -26.8 -4.3 -51.0 2.434 1.874 1.488

Bond to hydrogen, length, relaxed length, force on H away from its neighbour:
N1–H13 1.112 1.007 -74.0
N1–H14 0.883 1.007 200.1
C3–H15 1.017 1.082 63.4
C4–H16 1.103 1.083 -17.5
C6–H17 1.059 1.093 24.5
C6–H18 0.849 1.089 383.3
C7–H19 1.122 1.093 -15.7
C7–H20 1.085 1.093 1.8
C8–H21 1.071 1.085 13.1
N9–H22 1.117 1.008 -70.6
N9–H23 1.110 1.011 -71.1
C11–H24 1.230 1.084 -80.4
C12–H25 1.188 1.084 -55.7

# C=CCc1cc(P(C)C)[nH]n1

Energy above the relaxed shape: 33.3 kcal/mol

atom Fx Fy Fz x y z
C1 4.1 -42.6 -9.0 -2.500 2.598 1.644
C2 -14.9 67.5 31.5 -2.217 1.288 1.863
C3 -22.9 -79.4 -53.2 -2.645 0.257 0.977
C4 -4.9 -42.8 -7.4 -1.460 -0.570 0.492
C5 -43.6 36.8 20.0 -0.259 -0.104 -0.108
C6 35.5 -50.5 -3.2 0.479 -1.182 -0.378
P7 5.5 -3.0 -17.5 2.129 -1.503 -1.042
C8 -38.4 113.0 -141.0 3.184 -0.429 0.013
C9 16.2 -77.0 -63.5 2.016 -0.439 -2.546
N10 25.6 -31.0 -12.5 -0.255 -2.246 0.045
N11 -30.9 89.6 16.9 -1.424 -1.985 0.542
H12 -3.5 0.5 -3.3 -2.972 2.895 0.722
H13 9.7 15.9 16.9 -2.290 3.359 2.338
H14 3.2 0.2 -0.7 -1.757 0.991 2.797
H15 20.7 14.7 12.6 -3.397 -0.490 1.357
H16 15.8 12.0 3.5 -3.245 0.595 0.111
H17 -1.9 5.9 0.1 0.026 0.912 -0.290
H18 2.7 -53.2 142.8 3.211 -0.804 0.891
H19 26.6 -54.9 6.3 2.710 0.676 0.007
H20 2.4 -1.5 -5.5 4.191 -0.354 -0.378
H21 -31.3 80.2 24.1 1.766 0.501 -2.309
H22 22.0 9.7 36.0 1.292 -0.832 -3.356
H23 -6.0 -13.4 13.2 2.973 -0.303 -3.097
H24 8.2 3.3 -7.4 0.013 -3.217 0.065

Bond to hydrogen, length, relaxed length, force on H away from its neighbour:
C1–H12 1.078 1.083 4.5
C1–H13 1.051 1.080 24.6
C2–H14 1.083 1.084 0.7
C3–H15 1.126 1.092 -19.3
C3–H16 1.106 1.093 -7.6
C5–H17 1.071 1.076 5.1
C8–H18 0.955 1.089 152.2
C8–H19 1.202 1.090 -61.0
C8–H20 1.083 1.090 4.1
C9–H21 1.001 1.089 88.8
C9–H22 1.155 1.088 -42.3
C9–H23 1.113 1.089 -13.3
N10–H24 1.008 1.004 -1.1